# Electron affinities of radicals (calculated, gas phase, 298.15 K, ±3 kJ/mol)

radical	anion	electron affinity (kJ/mol)
CO[N]C1CCC2NCc3[nH]nnc3C12CN	CO[N-]C1CCC2NCc3[nH]nnc3C12CN	86.9
CONC1CCC2[N]Cc3[nH]nnc3C21CN	CONC1CCC2[N-]Cc3[nH]nnc3C21CN	154.1
CONC1CCC2NCC3=C(N=N[N]3)C21CN	CONC1CCC2NCc3[n-]nnc3C21CN	320.3
CONC1CCC2NCc3[nH]nnc3C21C[NH]	CONC1CCC2NCc3[nH]nnc3C21C[NH-]	139.1